Proton affinities of COc1ccsc1, computed (gas phase, 298.15 K, from a machine-learned potential, ±0.4 kcal/mol)

ion formed: atom, proton affinity (kcal/mol)
C[OH+]c1ccsc1: O, 184.2